Computed bond lengths and angles of O/C=C\CC1CC1 (gas phase, atoms numbered as in the SMILES, hydrogens last)

bond: length (Å)
- O1-C2: 1.359
- C2=C3: 1.336
- C3-C4: 1.506
- C4-C5: 1.511
- C5-C6: 1.515
- C6-C7: 1.504
- C7-C5: 1.496

angle: value (degrees)
- O1-C2-C3: 128.0
- C2-C3-C4: 128.4
- C3-C4-C5: 116.3
- C4-C5-C6: 120.2
- C4-C5-C7: 118.6
- C6-C5-C7: 59.9
- C5-C6-C7: 59.4
- C6-C7-C5: 60.7